Reaction thermochemistry (calculated, gas phase, 298.15 K, from a machine-learned potential, ±1.8 kJ/mol)

reaction: type | ΔH (kJ/mol) | ΔG (kJ/mol) | log10 K
- CNCF + chlorine, ClCl = FCNCCl + hydrogen chloride, Cl: chlorination of a saturated carbon | -127 | -125 | 22.0